## Calculated bond lengths and angles of C1CCN(CCCS[C@H]2CSCN2)CC1 (isolated molecules, atoms numbered as in the SMILES, hydrogens last)

bond: length (Å)
C1-C2: 1.522
C2-C3: 1.520
C3-N4: 1.460
N4-C5: 1.462
C5-C6: 1.521
C6-C7: 1.524
C7-S8: 1.819
S8-C9: 1.802
C9-C10: 1.543
C10-S11: 1.816
S11-C12: 1.858
C12-N13: 1.436
N4-C14: 1.463
C14-C15: 1.520
C15-C1: 1.522
N13-C9: 1.454
C1-H16: 1.090
C1-H17: 1.094
C2-H18: 1.093
C2-H19: 1.091
C3-H20: 1.089
C3-H21: 1.105
C5-H22: 1.102
C5-H23: 1.092
C6-H24: 1.091
C6-H25: 1.092
C7-H26: 1.090
C7-H27: 1.088
C9-H28: 1.093
C10-H29: 1.087
C10-H30: 1.088
C12-H31: 1.088
C12-H32: 1.086
N13-H33: 1.022
C14-H34: 1.104
C14-H35: 1.091
C15-H36: 1.093
C15-H37: 1.091

angle: value (degrees)
C2-C1-C15: 109.4
C1-C2-C3: 110.8
C2-C3-N4: 111.3
C3-N4-C5: 112.0
C3-N4-C14: 110.5
C5-N4-C14: 108.9
N4-C5-C6: 114.0
C5-C6-C7: 113.9
C6-C7-S8: 112.5
C7-S8-C9: 103.0
S8-C9-C10: 113.7
S8-C9-N13: 114.2
C10-C9-N13: 109.6
C9-C10-S11: 105.8